Relaxed molecules: calculated positions (Å); atoms in the order of the SMILES, hydrogens last

**CC(=O)C[C@@H]1C[C@H]1Oc1ccccc1**

atom,x (Å),y (Å),z (Å)
C1,1.446,2.008,1.309
C2,0.816,2.395,-0.003
O3,-0.196,3.060,-0.055
C4,1.468,1.867,-1.265
C5,1.333,0.365,-1.368
C6,1.241,-0.286,-2.730
C7,0.047,-0.240,-1.842
O8,-0.330,-1.475,-1.311
C9,-0.937,-1.459,-0.084
C10,-1.360,-0.301,0.560
C11,-1.972,-0.403,1.808
C12,-2.164,-1.637,2.410
C13,-1.740,-2.791,1.750
C14,-1.129,-2.706,0.510
H15,2.518,2.201,1.297
H16,0.972,2.555,2.119
H17,1.304,0.938,1.471
H18,0.981,2.348,-2.113
H19,2.525,2.142,-1.274
H20,1.848,-0.219,-0.617
H21,1.708,-1.252,-2.849
H22,1.250,0.353,-3.600
H23,-0.773,0.419,-2.101
H24,-1.236,0.670,0.106
H25,-2.300,0.500,2.304
H26,-2.639,-1.706,3.378
H27,-1.886,-3.760,2.206
H28,-0.794,-3.589,-0.016

**CO/C=C\c1ccc([N+](=O)[O-])cc1**

atom,x (Å),y (Å),z (Å)
C1,3.851,-1.274,0.450
O2,2.489,-0.897,0.296
C3,1.799,-1.666,-0.575
C4,0.516,-1.461,-0.908
C5,-0.396,-0.418,-0.454
C6,-1.704,-0.422,-0.962
C7,-2.630,0.536,-0.587
C8,-2.238,1.514,0.315
N9,-3.208,2.532,0.723
O10,-4.323,2.489,0.223
O11,-2.845,3.368,1.539
C12,-0.957,1.554,0.842
C13,-0.038,0.589,0.457
H14,4.270,-0.617,1.205
H15,4.392,-1.144,-0.487
H16,3.929,-2.308,0.781
H17,2.349,-2.494,-1.006
H18,0.111,-2.175,-1.613
H19,-1.993,-1.192,-1.665
H20,-3.636,0.537,-0.975
H21,-0.694,2.332,1.541
H22,0.960,0.614,0.861